Conformers, calculated (gas phase, atoms numbered as in the SMILES, hydrogens last, from a machine-learned potential, ±0.1 kcal/mol)

**CO/C(Cc1ccc(N)cc1)=N/COC(C)=O**

conformer: shape, energy above the lowest (kcal/mol)
- 1: C1-O2-C3-C4 175°; O2-C3-C4-C5 -70°; C3-C4-C5-C6 122°; C7-C8-N9-H25 -157°; C3-N12-C13-O14 -158°, 0.00
- 2: C1-O2-C3-C4 -177°; O2-C3-C4-C5 100°; C3-C4-C5-C6 113°; C7-C8-N9-H25 27°; C3-N12-C13-O14 -167°, 0.75
- 3: C1-O2-C3-C4 -176°; O2-C3-C4-C5 92°; C3-C4-C5-C6 119°; C7-C8-N9-H25 -156°; C3-N12-C13-O14 -78°, 1.16
- 4: C1-O2-C3-C4 -178°; O2-C3-C4-C5 66°; C3-C4-C5-C6 45°; C7-C8-N9-H25 -157°; C3-N12-C13-O14 69°, 1.25

**CO/C(Cc1ccc(N)cc1)=N\COC(C)=O**

- 1: C1-O2-C3-C4 -3°; O2-C3-C4-C5 -76°; C3-C4-C5-C6 144°; C7-C8-N9-H25 157°; C3-N12-C13-O14 164°, 0.00
- 2: C1-O2-C3-C4 5°; O2-C3-C4-C5 75°; C3-C4-C5-C6 40°; C7-C8-N9-H25 155°; C3-N12-C13-O14 -166°, 0.03
- 3: C1-O2-C3-C4 6°; O2-C3-C4-C5 75°; C3-C4-C5-C6 39°; C7-C8-N9-H25 -26°; C3-N12-C13-O14 -165°, 0.08
- 4: C1-O2-C3-C4 12°; O2-C3-C4-C5 72°; C3-C4-C5-C6 -135°; C7-C8-N9-H25 27°; C3-N12-C13-O14 176°, 1.19
- 5: C1-O2-C3-C4 13°; O2-C3-C4-C5 70°; C3-C4-C5-C6 43°; C7-C8-N9-H25 -157°; C3-N12-C13-O14 172°, 1.20